**Bond lengths and angles (calculated, isolated molecules, atoms numbered as in the SMILES, hydrogens last)**

**COc1cc2cccc(-c3ccccc3)c2[nH]1**

bond	length (Å)
C1-O2	1.420
O2-C3	1.341
C3:C4	1.368
C4:C5	1.438
C5:C6	1.397
C6:C7	1.387
C7:C8	1.400
C8:C9	1.394
C9-C10	1.477
C10:C11	1.399
C11:C12	1.391
C12:C13	1.391
C13:C14	1.391
C14:C15	1.389
C9:C16	1.396
C16:N17	1.381
N17:C3	1.370
C16:C5	1.412
C15:C10	1.398
C1-H18	1.090
C1-H19	1.084
C1-H20	1.090
C4-H21	1.075
C6-H22	1.081
C7-H23	1.081
C8-H24	1.082
C11-H25	1.082
C12-H26	1.081
C13-H27	1.081
C14-H28	1.081
C15-H29	1.082
N17-H30	1.003

angle	value (degrees)
C1-O2-C3	113.8
O2-C3-C4	132.8
O2-C3-N17	116.3
C4-C3-N17	110.9
C3-C4-C5	105.8
C4-C5-C6	133.6
C4-C5-C16	107.5
C6-C5-C16	119.0
C5-C6-C7	118.7
C6-C7-C8	121.3
C7-C8-C9	121.7
C8-C9-C10	121.8
C8-C9-C16	116.2
C10-C9-C16	122.0

**CN(C)[C@@H]1CN(C#CN2[C@@H]3CCO[C@@H]32)C[C@@]2(C(F)F)CCCC[C@@H]12**

bond	length (Å)
C1-N2	1.454
N2-C3	1.454
N2-C4	1.468
C4-C5	1.523
C5-N6	1.462
N6-C7	1.355
C7#C8	1.209
C8-N9	1.354
N9-C10	1.481
C10-C11	1.506
C11-C12	1.538
C12-O13	1.440
O13-C14	1.378
N6-C15	1.464
C15-C16	1.529
C16-C17	1.529
C17-F18	1.370
C17-F19	1.364
C16-C20	1.540
C20-C21	1.523
C21-C22	1.520
C22-C23	1.521
C23-C24	1.533
C24-C4	1.543
C14-N9	1.464
C24-C16	1.551
C14-C10	1.479
C1-H25	1.102
C1-H26	1.088
C1-H27	1.087
C3-H28	1.089
C3-H29	1.088
C3-H30	1.102
C4-H31	1.105
C5-H32	1.085
C5-H33	1.097
C10-H34	1.080
C11-H35	1.089
C11-H36	1.090
C12-H37	1.087
C12-H38	1.088
C14-H39	1.078
C15-H40	1.089
C15-H41	1.097
C17-H42	1.082
C20-H43	1.092
C20-H44	1.090
C21-H45	1.093
C21-H46	1.091
C22-H47	1.091
C22-H48	1.094
C23-H49	1.092
C23-H50	1.093
C24-H51	1.091

angle	value (degrees)
C1-N2-C3	109.1
C1-N2-C4	110.3
C3-N2-C4	114.1
N2-C4-C5	113.3
N2-C4-C24	111.0
C5-C4-C24	109.4
C4-C5-N6	111.0
C5-N6-C7	114.2
C5-N6-C15	111.9
C7-N6-C15	114.5
N6-C7-C8	178.3
C7-C8-N9	176.3
C8-N9-C10	121.5
C8-N9-C14	122.1

**CN(C)[C@@H]1CN(C#CN2[C@@H]3CCO[C@@H]32)C[C@]2(C(F)F)CCCC[C@@H]12**

bond	length (Å)
C1-N2	1.450
N2-C3	1.452
N2-C4	1.461
C4-C5	1.533
C5-N6	1.464
N6-C7	1.356
C7#C8	1.209
C8-N9	1.354
N9-C10	1.481
C10-C11	1.506
C11-C12	1.539
C12-O13	1.439
O13-C14	1.379
N6-C15	1.464
C15-C16	1.532
C16-C17	1.528
C17-F18	1.365
C17-F19	1.363
C16-C20	1.534
C20-C21	1.527
C21-C22	1.525
C22-C23	1.526
C23-C24	1.526
C24-C4	1.532
C14-N9	1.463
C24-C16	1.547
C14-C10	1.478
C1-H25	1.089
C1-H26	1.089
C1-H27	1.100
C3-H28	1.090
C3-H29	1.099
C3-H30	1.088
C4-H31	1.094
C5-H32	1.089
C5-H33	1.099
C10-H34	1.080
C11-H35	1.089
C11-H36	1.090
C12-H37	1.088
C12-H38	1.087
C14-H39	1.079
C15-H40	1.088
C15-H41	1.099
C17-H42	1.086
C20-H43	1.090
C20-H44	1.095
C21-H45	1.091
C21-H46	1.090
C22-H47	1.095
C22-H48	1.091
C23-H49	1.089
C23-H50	1.089
C24-H51	1.099

angle	value (degrees)
C1-N2-C3	110.7
C1-N2-C4	112.7
C3-N2-C4	115.4
N2-C4-C5	113.8
N2-C4-C24	112.1
C5-C4-C24	109.2
C4-C5-N6	110.7
C5-N6-C7	114.3
C5-N6-C15	113.1
C7-N6-C15	114.2
N6-C7-C8	179.1
C7-C8-N9	176.4
C8-N9-C10	121.5
C8-N9-C14	122.0

**CN(C)[C@@H]1CN(C#CN2[C@@H]3CCO[C@@H]32)C[C@]2(C(F)F)CCCC[C@H]12**

bond	length (Å)
C1-N2	1.456
N2-C3	1.457
N2-C4	1.465
C4-C5	1.528
C5-N6	1.460
N6-C7	1.352
C7#C8	1.210
C8-N9	1.353
N9-C10	1.481
C10-C11	1.506
C11-C12	1.539
C12-O13	1.442
O13-C14	1.377
N6-C15	1.455
C15-C16	1.538
C16-C17	1.523
C17-F18	1.365
C17-F19	1.366
C16-C20	1.549
C20-C21	1.524
C21-C22	1.534
C22-C23	1.535
C23-C24	1.530
C24-C4	1.541
C14-N9	1.464
C24-C16	1.552
C14-C10	1.479
C1-H25	1.088
C1-H26	1.101
C1-H27	1.087
C3-H28	1.086
C3-H29	1.088
C3-H30	1.101
C4-H31	1.106
C5-H32	1.092
C5-H33	1.085
C10-H34	1.080
C11-H35	1.090
C11-H36	1.089
C12-H37	1.088
C12-H38	1.085
C14-H39	1.079
C15-H40	1.092
C15-H41	1.089
C17-H42	1.088
C20-H43	1.094
C20-H44	1.089
C21-H45	1.090
C21-H46	1.090
C22-H47	1.091
C22-H48	1.091
C23-H49	1.088
C23-H50	1.092
C24-H51	1.091

angle	value (degrees)
C1-N2-C3	108.5
C1-N2-C4	111.5
C3-N2-C4	111.3
N2-C4-C5	111.3
N2-C4-C24	111.5
C5-C4-C24	110.1
C4-C5-N6	110.8
C5-N6-C7	115.7
C5-N6-C15	112.7
C7-N6-C15	118.0
N6-C7-C8	176.5
C7-C8-N9	177.0
C8-N9-C10	121.6
C8-N9-C14	121.9

**CC[C@@]1(S(=O)(=O)Nc2nc[nH]n2)CC[C@H](C(F)F)C[C@@H]1C(F)F**

bond	length (Å)
C1-C2	1.525
C2-C3	1.547
C3-S4	1.815
S4=O5	1.426
S4=O6	1.430
S4-N7	1.664
N7-C8	1.395
C8:N9	1.357
N9:C10	1.319
C10:N11	1.339
N11:N12	1.355
C3-C13	1.540
C13-C14	1.522
C14-C15	1.521
C15-C16	1.508
C16-F17	1.363
C16-F18	1.360
C15-C19	1.524
C19-C20	1.535
C20-C21	1.521
C21-F22	1.358
C21-F23	1.365
C20-C3	1.556
N12:C8	1.318
C1-H24	1.087
C1-H25	1.089
C1-H26	1.089
C2-H27	1.091
C2-H28	1.087
N7-H29	1.011
C10-H30	1.075
N11-H31	1.003
C13-H32	1.090
C13-H33	1.093
C14-H34	1.090
C14-H35	1.087
C15-H36	1.096
C16-H37	1.091
C19-H38	1.090
C19-H39	1.090
C20-H40	1.094
C21-H41	1.087

angle	value (degrees)
C1-C2-C3	115.3
C2-C3-S4	106.1
C2-C3-C13	108.5
C2-C3-C20	113.7
S4-C3-C13	109.8
S4-C3-C20	109.3
C13-C3-C20	109.4
C3-S4-O5	109.9
C3-S4-O6	108.0
C3-S4-N7	103.9
O5-S4-O6	120.3
O5-S4-N7	109.0
O6-S4-N7	104.4
S4-N7-C8	122.5